Computed electron affinities of radicals (isolated molecules, 298.15 K, ±0.5 kcal/mol):

radical,anion,electron affinity (kcal/mol)
CC([O])CCC1CC1,CC([O-])CCC1CC1,47.5
C=C(O)C[CH]C(=O)O,C=C(O)C[CH-]C(=O)O,54.4
C=C(O)CCC([O])=O,C=C(O)CCC(=O)[O-],96.2